Electron affinities of radicals (calculated, isolated molecules, 298.15 K, from a machine-learned potential, ±2 kJ/mol)

radical: anion, electron affinity (kJ/mol)
- CC1CCCC([S])O1: CC1CCCC([S-])O1, 220
- COC(=O)[CH]C(C)CSC: COC(=O)[CH-]C(C)CSC, 177